**Conformers (calculated, gas phase, atoms numbered as in the SMILES, hydrogens last, ±0.4 kJ/mol)**

CS(=O)(=O)CNC(=O)NCC(F)(F)F

| conformer | shape | relative energy (kJ/mol) |
| --- | --- | --- |
| 1 | C1-S2-C5-N6 72°; S2-C5-N6-C7 -92°; C5-N6-C7-O8 -13°; N6-C7-N9-C10 -171°; C7-N9-C10-C11 97° | 0.0 |
| 2 | C1-S2-C5-N6 -54°; S2-C5-N6-C7 -96°; C5-N6-C7-O8 -149°; N6-C7-N9-C10 175°; C7-N9-C10-C11 -95°; hydrogen bond N9-H···O3 1.95 Å | 7.1 |
| 3 | C1-S2-C5-N6 72°; S2-C5-N6-C7 -94°; C5-N6-C7-O8 -5°; N6-C7-N9-C10 18°; C7-N9-C10-C11 -101° | 8.3 |

CC(=O)OCS(=O)(=O)NCF

| conformer | shape | relative energy (kJ/mol) |
| --- | --- | --- |
| 1 | C1-C2-O4-C5 178°; C2-O4-C5-S6 -69°; O4-C5-S6-O7 -144°; C5-S6-N9-C10 79°; S6-N9-C10-F11 -72°; hydrogen bond N9-H···O3 2.16 Å | 0.0 |
| 2 | C1-C2-O4-C5 -176°; C2-O4-C5-S6 -95°; O4-C5-S6-O7 166°; C5-S6-N9-C10 -98°; S6-N9-C10-F11 88° | 4.4 |
| 3 | C1-C2-O4-C5 173°; C2-O4-C5-S6 -102°; O4-C5-S6-O7 -177°; C5-S6-N9-C10 -74°; S6-N9-C10-F11 76° | 6.4 |
| 4 | C1-C2-O4-C5 180°; C2-O4-C5-S6 172°; O4-C5-S6-O7 56°; C5-S6-N9-C10 -71°; S6-N9-C10-F11 76° | 9.6 |

N#Cc1cnnc(NCc2c[nH]nc2C(=O)c2cncc(N)c2)c1

| conformer | shape | relative energy (kJ/mol) |
| --- | --- | --- |
| 1 | N6-C7-N8-C9 16°; C7-N8-C9-C10 70°; N8-C9-C10-C11 -105°; N13-C14-C15-O16 156°; C14-C15-C17-C18 -23°; hydrogen bond N8-H···O16 2.19 Å | 0.0 |
| 2 | N6-C7-N8-C9 -16°; C7-N8-C9-C10 -68°; N8-C9-C10-C11 115°; N13-C14-C15-O16 180°; C14-C15-C17-C18 -30°; hydrogen bond N8-H···O16 2.20 Å | 4.3 |
| 3 | N6-C7-N8-C9 16°; C7-N8-C9-C10 68°; N8-C9-C10-C11 -115°; N13-C14-C15-O16 -179°; C14-C15-C17-C18 29°; hydrogen bond N8-H···O16 2.20 Å | 4.3 |
| 4 | N6-C7-N8-C9 147°; C7-N8-C9-C10 -73°; N8-C9-C10-C11 -86°; N13-C14-C15-O16 -141°; C14-C15-C17-C18 -1° | 9.1 |
| 5 | N6-C7-N8-C9 156°; C7-N8-C9-C10 -64°; N8-C9-C10-C11 110°; N13-C14-C15-O16 -166°; C14-C15-C17-C18 28°; hydrogen bond N8-H···O16 2.19 Å | 13.3 |

c1ccc(C[C@H]2SSC[C@H]2OCc2ccc3cccnc3c2)cc1

| conformer | shape | relative energy (kJ/mol) |
| --- | --- | --- |
| 1 | C3-C4-C5-C6 -89°; C4-C5-C6-S7 71°; C9-C10-O11-C12 -143°; C10-O11-C12-C13 -64°; O11-C12-C13-C14 105° | 0.0 |
| 2 | C3-C4-C5-C6 167°; C4-C5-C6-S7 87°; C9-C10-O11-C12 -163°; C10-O11-C12-C13 -86°; O11-C12-C13-C14 -61° | 1.5 |
| 3 | C3-C4-C5-C6 134°; C4-C5-C6-S7 179°; C9-C10-O11-C12 -63°; C10-O11-C12-C13 -53°; O11-C12-C13-C14 -52° | 4.9 |
| 4 | C3-C4-C5-C6 -70°; C4-C5-C6-S7 175°; C9-C10-O11-C12 -84°; C10-O11-C12-C13 -178°; O11-C12-C13-C14 -52° | 4.9 |
| 5 | C3-C4-C5-C6 -69°; C4-C5-C6-S7 177°; C9-C10-O11-C12 -83°; C10-O11-C12-C13 -175°; O11-C12-C13-C14 -48° | 5.0 |

N#C[C@](O)(CCO)c1ccc(C(F)(F)F)cc1

| conformer | shape | relative energy (kJ/mol) |
| --- | --- | --- |
| 1 | C2-C3-O4-H18 -80°; C2-C3-C5-C6 53°; C3-C5-C6-O7 59°; C5-C6-O7-H23 -168°; C2-C3-C8-C9 -139°; hydrogen bond O4-H···O7 1.88 Å | 0.0 |
| 2 | C2-C3-O4-H18 -152°; C2-C3-C5-C6 -175°; C3-C5-C6-O7 -61°; C5-C6-O7-H23 173°; C2-C3-C8-C9 -130°; hydrogen bond O4-H···O7 1.87 Å | 8.3 |
| 3 | C2-C3-O4-H18 62°; C2-C3-C5-C6 63°; C3-C5-C6-O7 77°; C5-C6-O7-H23 -56°; C2-C3-C8-C9 -160°; hydrogen bond O7-H···O4 2.08 Å | 10.3 |
| 4 | C2-C3-O4-H18 -56°; C2-C3-C5-C6 81°; C3-C5-C6-O7 -36°; C5-C6-O7-H23 -62°; C2-C3-C8-C9 43°; hydrogen bond O4-H···O7 2.09 Å | 12.5 |
| 5 | C2-C3-O4-H18 61°; C2-C3-C5-C6 175°; C3-C5-C6-O7 -74°; C5-C6-O7-H23 48°; C2-C3-C8-C9 38°; hydrogen bond O7-H···O4 2.04 Å | 14.2 |

OCc1cc2cccc(Br)c2[nH]1

| conformer | shape | relative energy (kJ/mol) |
| --- | --- | --- |
| 1 | H13-O1-C2-C3 58°; O1-C2-C3-C4 -128° | 0.0 |
| 2 | H13-O1-C2-C3 -169°; O1-C2-C3-C4 -147° | 4.1 |
| 3 | H13-O1-C2-C3 55°; O1-C2-C3-C4 19° | 8.1 |